Bond lengths and angles (computed, isolated molecules, atoms numbered as in the SMILES, hydrogens last)

**OCc1cccc(NN/C=N\O)c1**

bond     length (Å)
O1-C2    1.417
C2-C3    1.508
C3:C4    1.391
C4:C5    1.392
C5:C6    1.386
C6:C7    1.396
C7-N8    1.409
N8-N9    1.395
N9-C10   1.376
C10=N11  1.279
N11-O12  1.421
C7:C13   1.393
C13:C3   1.395
O1-H14   0.959
C2-H15   1.093
C2-H16   1.090
C4-H17   1.080
C5-H18   1.081
C6-H19   1.082
N8-H20   1.008
N9-H21   1.012
C10-H22  1.079
O12-H23  0.958
C13-H24  1.082

angle        value (degrees)
O1-C2-C3     113.3
C2-C3-C4     120.5
C2-C3-C13    119.5
C4-C3-C13    120.0
C3-C4-C5     119.6
C4-C5-C6     120.7
C5-C6-C7     119.8
C6-C7-N8     118.6
C6-C7-C13    119.6
N8-C7-C13    121.7
C7-N8-N9     117.4
N8-N9-C10    115.0
N9-C10-N11   125.8
C10-N11-O12  108.8

**N#CC/C=C/C=C/c1ccccc1**

bond     length (Å)
N1#C2    1.156
C2-C3    1.462
C3-C4    1.503
C4=C5    1.339
C5-C6    1.448
C6=C7    1.345
C7-C8    1.463
C8:C9    1.398
C9:C10   1.390
C10:C11  1.389
C11:C12  1.393
C12:C13  1.386
C13:C8   1.401
C3-H14   1.092
C3-H15   1.092
C4-H16   1.084
C5-H17   1.085
C6-H18   1.084
C7-H19   1.086
C9-H20   1.082
C10-H21  1.081
C11-H22  1.081
C12-H23  1.081
C13-H24  1.081

angle        value (degrees)
N1-C2-C3     179.0
C2-C3-C4     113.3
C3-C4-C5     125.2
C4-C5-C6     123.4
C5-C6-C7     122.5
C6-C7-C8     126.8
C7-C8-C9     118.7
C7-C8-C13    123.1
C9-C8-C13    118.2
C8-C9-C10    121.1
C9-C10-C11   120.0
C10-C11-C12  119.5
C11-C12-C13  120.4
C12-C13-C8   120.7

**N#CC/C=C/C=C\c1ccccc1**

bond     length (Å)
N1#C2    1.156
C2-C3    1.462
C3-C4    1.504
C4=C5    1.339
C5-C6    1.452
C6=C7    1.347
C7-C8    1.470
C8:C9    1.399
C9:C10   1.390
C10:C11  1.390
C11:C12  1.391
C12:C13  1.388
C13:C8   1.399
C3-H14   1.092
C3-H15   1.092
C4-H16   1.084
C5-H17   1.083
C6-H18   1.084
C7-H19   1.084
C9-H20   1.081
C10-H21  1.081
C11-H22  1.081
C12-H23  1.081
C13-H24  1.082

angle        value (degrees)
N1-C2-C3     178.9
C2-C3-C4     113.2
C3-C4-C5     125.0
C4-C5-C6     122.6
C5-C6-C7     126.4
C6-C7-C8     127.5
C7-C8-C9     122.7
C7-C8-C13    118.9
C9-C8-C13    118.4
C8-C9-C10    120.7
C9-C10-C11   120.3
C10-C11-C12  119.6
C11-C12-C13  120.1
C12-C13-C8   120.9

**CC(=O)c1ccccc1NN**

bond     length (Å)
C1-C2    1.511
C2=O3    1.229
C2-C4    1.470
C4:C5    1.406
C5:C6    1.379
C6:C7    1.398
C7:C8    1.379
C8:C9    1.409
C9-N10   1.362
N10-N11  1.401
C9:C4    1.422
C1-H12   1.089
C1-H13   1.085
C1-H14   1.089
C5-H15   1.080
C6-H16   1.080
C7-H17   1.081
C8-H18   1.078
N10-H19  1.010
N11-H20  1.010
N11-H21  1.012

angle       value (degrees)
C1-C2-O3    118.5
C1-C2-C4    119.1
O3-C2-C4    122.4
C2-C4-C5    119.7
C2-C4-C9    121.7
C5-C4-C9    118.6
C4-C5-C6    122.1
C5-C6-C7    118.6
C6-C7-C8    121.2
C7-C8-C9    120.7
C8-C9-N10   120.7
C8-C9-C4    118.8
N10-C9-C4   120.5
C9-N10-N11  119.8